Conformers, computed (isolated molecules, atoms numbered as in the SMILES, hydrogens last, ±0.1 kcal/mol):

**C=Cc1ccc(OC[C@]23CCCCC[C@@]2(C(F)F)C3)cc1C(N)=O**

| conformer | shape | relative energy (kcal/mol) |
| --- | --- | --- |
| 1 | C1-C2-C3-C4 -41°; C5-C6-O7-C8 180°; C6-O7-C8-C9 177°; O7-C8-C9-C10 -66°; C14-C15-C16-F17 56° | 0.00 |
| 2 | C1-C2-C3-C4 40°; C5-C6-O7-C8 176°; C6-O7-C8-C9 -175°; O7-C8-C9-C10 75°; C14-C15-C16-F17 56° | 0.62 |
| 3 | C1-C2-C3-C4 39°; C5-C6-O7-C8 159°; C6-O7-C8-C9 -74°; O7-C8-C9-C10 -52°; C14-C15-C16-F17 53° | 0.89 |
| 4 | C1-C2-C3-C4 22°; C5-C6-O7-C8 177°; C6-O7-C8-C9 -178°; O7-C8-C9-C10 -162°; C14-C15-C16-F17 55° | 1.10 |
| 5 | C1-C2-C3-C4 28°; C5-C6-O7-C8 2°; C6-O7-C8-C9 178°; O7-C8-C9-C10 -65°; C14-C15-C16-F17 -82° | 1.60 |

**O=C(/C=C/CF)CO**

| conformer | shape | relative energy (kcal/mol) |
| --- | --- | --- |
| 1 | O1-C2-C3-C4 0°; C3-C4-C5-F6 0°; O1-C2-C7-O8 0°; C2-C7-O8-H15 0°; hydrogen bond O8-H···O1 2.02 Å | 0.00 |
| 2 | O1-C2-C3-C4 -179°; C3-C4-C5-F6 1°; O1-C2-C7-O8 0°; C2-C7-O8-H15 0°; hydrogen bond O8-H···O1 1.99 Å | 0.92 |
| 3 | O1-C2-C3-C4 -180°; C3-C4-C5-F6 -129°; O1-C2-C7-O8 0°; C2-C7-O8-H15 0°; hydrogen bond O8-H···O1 2.00 Å | 1.56 |
| 4 | O1-C2-C3-C4 -2°; C3-C4-C5-F6 129°; O1-C2-C7-O8 0°; C2-C7-O8-H15 0°; hydrogen bond O8-H···O1 2.03 Å | 1.60 |
| 5 | O1-C2-C3-C4 0°; C3-C4-C5-F6 0°; O1-C2-C7-O8 180°; C2-C7-O8-H15 178° | 4.46 |

**O=C(O)[C@H]1CC[C@H](S)C1=O**

| conformer | shape | relative energy (kcal/mol) |
| --- | --- | --- |
| 1 | O1-C2-O3-H11 -170°; O1-C2-C4-C5 16°; C6-C7-S8-H18 -171°; hydrogen bond O3-H···O10 1.91 Å | 0.00 |
| 2 | O1-C2-O3-H11 -3°; O1-C2-C4-C5 -26°; C6-C7-S8-H18 -168° | 0.17 |
| 3 | O1-C2-O3-H11 -171°; O1-C2-C4-C5 23°; C6-C7-S8-H18 -166°; hydrogen bond O3-H···O10 1.86 Å | 0.34 |
| 4 | O1-C2-O3-H11 2°; O1-C2-C4-C5 120°; C6-C7-S8-H18 -154° | 1.38 |

**O=C(O)[C@H]1CC[C@@H](S)C1=O**

| conformer | shape | relative energy (kcal/mol) |
| --- | --- | --- |
| 1 | O1-C2-O3-H11 -171°; O1-C2-C4-C5 21°; C6-C7-S8-H18 168°; hydrogen bond O3-H···O10 1.87 Å | 0.00 |
| 2 | O1-C2-O3-H11 -3°; O1-C2-C4-C5 -27°; C6-C7-S8-H18 164° | 1.00 |
| 3 | O1-C2-O3-H11 -2°; O1-C2-C4-C5 -39°; C6-C7-S8-H18 69° | 1.18 |
| 4 | O1-C2-O3-H11 -171°; O1-C2-C4-C5 18°; C6-C7-S8-H18 154°; hydrogen bond O3-H···O10 1.92 Å | 1.23 |
| 5 | O1-C2-O3-H11 2°; O1-C2-C4-C5 125°; C6-C7-S8-H18 161° | 1.62 |

**Cc1cc(S(C)(=O)=O)nc(C(F)(F)F)n1**

| conformer | shape | relative energy (kcal/mol) |
| --- | --- | --- |
| 1 | C3-C4-S5-C6 -140°; N9-C10-C11-F12 -3° | 0.00 |
| 2 | C3-C4-S5-C6 -144°; N9-C10-C11-F12 -55° | 0.09 |

**C#CCCC(=C=O)COC**

| conformer | shape | relative energy (kcal/mol) |
| --- | --- | --- |
| 1 | C2-C3-C4-C5 -64°; C3-C4-C5-C6 95°; C4-C5-C8-O9 64°; C5-C8-O9-C10 70° | 0.00 |
| 2 | C2-C3-C4-C5 -64°; C3-C4-C5-C6 106°; C4-C5-C8-O9 -62°; C5-C8-O9-C10 -70° | 0.92 |
| 3 | C2-C3-C4-C5 -60°; C3-C4-C5-C6 123°; C4-C5-C8-O9 -56°; C5-C8-O9-C10 -69° | 0.97 |
| 4 | C2-C3-C4-C5 -178°; C3-C4-C5-C6 -115°; C4-C5-C8-O9 59°; C5-C8-O9-C10 69° | 1.35 |
| 5 | C2-C3-C4-C5 66°; C3-C4-C5-C6 -88°; C4-C5-C8-O9 -63°; C5-C8-O9-C10 177° | 1.57 |